Enthalpies of isomers, computed (isolated molecules, 298.15 K)

C15H24N4O2S2 (±1 kcal/mol)

| isomer | relative enthalpy (kcal/mol) |
| --- | --- |
| O=S(=O)(N[C@@H]1CCCCS1)c1cn[nH]c1/C=N/C1CCCCC1 | 0.0 |
| C[C@@H]1CN[C@@H]2CC[C@@H](S(=O)(=O)Nc3ccnnc3)C[C@]2(C)[C@H]1S | 5.0 |
| Nc1cccnc1SC[C@@H]1NC[C@H]1S(=O)(=O)[C@@H]1CCCCCN1 | 13.2 |
| CS(=O)(=O)[C@@H](N[C@@H]1CN[C@@H]2SCCCC[C@H]2C1)c1cccnn1 | 21.8 |
| CN[C@@H]1[C@@H]2[C@@H](CC[C@@H]2C(C)(C)C)S[C@@H]1S(=O)(=O)c1cnncn1 | 31.0 |

C7H11ClNO3PS (±0.2 kcal/mol)

| isomer | relative enthalpy (kcal/mol) |
| --- | --- |
| C[P@@](CCl)[C@@]1(C(=O)[N+](=O)[O-])CCSC1 | 0.0 |
| C[P@@](CCl)[C@]1(C(=O)[N+](=O)[O-])CCSC1 | 0.0 |

C9H10FN (±0.2 kcal/mol)

| isomer | relative enthalpy (kcal/mol) |
| --- | --- |
| F[C@@H]1C[N@@]1Cc1ccccc1 | 0.0 |
| F[C@@H]1C[N@]1Cc1ccccc1 | 0.1 |

C17H22ClNOSSi (±0.3 kcal/mol)

| isomer | relative enthalpy (kcal/mol) |
| --- | --- |
| C[Si](C)(C)c1ccccc1[C@@H](N)[C@H](O)Sc1ccc(Cl)cc1 | 0.0 |
| C[Si](C)(C)c1ccccc1[C@@H](N)[C@@H](O)Sc1ccc(Cl)cc1 | 0.9 |

C7H7N (±0.18 kcal/mol)

| isomer | relative enthalpy (kcal/mol) |
| --- | --- |
| C#CC[C@@H]1N[C@H]1C#C | 0.0 |
| C#CC[C@@H]1N[C@@H]1C#C | 1.0 |

C11H15N3O2 (±0.7 kcal/mol)

| isomer | relative enthalpy (kcal/mol) |
| --- | --- |
| CC(=O)NCNC(=O)[C@@H](N)c1ccccc1 | 0.0 |
| CC(=O)N[C@@H](CN)NC(=O)c1ccccc1 | 0.1 |
| CC(=O)N[C@@]12CCO[C@@H]1CCc1[nH]cnc12 | 10.5 |
| CC(=O)NCC(=N)OCc1ccc(N)cc1 | 16.4 |

C11H9ClOS (±0.2 kcal/mol)

| isomer | relative enthalpy (kcal/mol) |
| --- | --- |
| C=C/C=C(/C(=O)S)c1ccc(Cl)cc1 | 0.0 |
| C=C/C=C(\C(=O)S)c1ccc(Cl)cc1 | 1.8 |

C18H30O2S (±0.3 kcal/mol)

| isomer | relative enthalpy (kcal/mol) |
| --- | --- |
| CC(C)[C@@H]1[C@@H](CC(=O)C2CCCC2)C[C@H]2CSCC[C@@]21O | 0.0 |
| CC(C)[C@@H]1[C@@H](CC(=O)C2CCCC2)C[C@@H]2CSCC[C@]21O | 2.3 |
| CC(C)[C@@H]1[C@@H](CC(=O)C2CCCC2)C[C@@H]2CSCC[C@@]21O | 2.4 |
| CC(C)[C@@H]1[C@@H](CC(=O)C2CCCC2)C[C@H]2CSCC[C@]21O | 3.8 |